## Computed bond strengths (isolated molecules, 298.15 K, ±1.9 kJ/mol)

### O=C(Cl)CC1CC1

bond	radicals formed	bond dissociation enthalpy (kJ/mol)
C-C	O=[C]Cl + [CH2]C1CC1	353
C-Cl	O=[C]CC1CC1 + [Cl]	354
C-H	O=C(Cl)[CH]C1CC1 + [H]	372
C-C	[CH2]C(=O)Cl + [CH]1CC1	396
C-H	O=C(Cl)C[C]1CC1 + [H]	451
C-H	O=C(Cl)CC1[CH]C1 + [H]	456

### O=C(Cl)CC1CCC1

bond	radicals formed	bond dissociation enthalpy (kJ/mol)
C-Cl	O=[C]CC1CCC1 + [Cl]	355
C-C	O=[C]Cl + [CH2]C1CCC1	363
C-C	[CH2]C(=O)Cl + [CH]1CCC1	364
C-H	O=C(Cl)[CH]C1CCC1 + [H]	386
C-H	O=C(Cl)C[C]1CCC1 + [H]	412
C-H	O=C(Cl)CC1C[CH]C1 + [H]	419
C-H	O=C(Cl)CC1[CH]CC1 + [H]	420